# Conformers (calculated, isolated molecules, atoms numbered as in the SMILES, hydrogens last, ±0.004 eV)

## O=[N+]([O-])[C@@H]1CCN[C@H]2CC[C@@H]21

{"conformer": "1", "shape": "O1-N2-C4-C5 -168°; N2 on C4 axial; C9 on C8 equatorial; C10 on C11 equatorial", "delta_e_ev": 0.000}
{"conformer": "2", "shape": "O1-N2-C4-C5 -169°; N2 on C4 axial; C9 on C8 equatorial; C10 on C11 equatorial", "delta_e_ev": 0.036}
{"conformer": "3", "shape": "O1-N2-C4-C5 39°", "delta_e_ev": 0.124}
{"conformer": "4", "shape": "O1-N2-C4-C5 40°", "delta_e_ev": 0.216}

## C=Cc1ccc([Si](C)(C)CCl)c(O)c1C=O

{"conformer": "1", "shape": "C1-C2-C3-C4 40°; C5-C6-Si7-C8 -118°; C6-Si7-C10-Cl11 -176°; C6-C12-O13-H30 -179°; C12-C14-C15-O16 4°; hydrogen bond O13-H···O16 1.69 Å", "delta_e_ev": 0.000}
{"conformer": "2", "shape": "C1-C2-C3-C4 -39°; C5-C6-Si7-C8 120°; C6-Si7-C10-Cl11 60°; C6-C12-O13-H30 180°; C12-C14-C15-O16 -4°; hydrogen bond O13-H···O16 1.69 Å", "delta_e_ev": 0.005}
{"conformer": "3", "shape": "C1-C2-C3-C4 40°; C5-C6-Si7-C8 118°; C6-Si7-C10-Cl11 -69°; C6-C12-O13-H30 -179°; C12-C14-C15-O16 4°; hydrogen bond O13-H···O16 1.69 Å", "delta_e_ev": 0.025}
{"conformer": "4", "shape": "C1-C2-C3-C4 136°; C5-C6-Si7-C8 118°; C6-Si7-C10-Cl11 177°; C6-C12-O13-H30 179°; C12-C14-C15-O16 -11°; hydrogen bond O13-H···O16 1.68 Å", "delta_e_ev": 0.025}
{"conformer": "5", "shape": "C1-C2-C3-C4 -136°; C5-C6-Si7-C8 -118°; C6-Si7-C10-Cl11 -68°; C6-C12-O13-H30 -179°; C12-C14-C15-O16 11°; hydrogen bond O13-H···O16 1.68 Å", "delta_e_ev": 0.051}

## Nc1ccc(/C=N\C(=O)Cc2ccccc2)cc1

{"conformer": "1", "shape": "H19-N1-C2-C3 -25°; C4-C5-C6-N7 -31°; C6-N7-C8-O9 93°; N7-C8-C10-C11 57°; C8-C10-C11-C12 -96°", "delta_e_ev": 0.000}
{"conformer": "2", "shape": "H19-N1-C2-C3 158°; C4-C5-C6-N7 158°; C6-N7-C8-O9 87°; N7-C8-C10-C11 91°; C8-C10-C11-C12 85°", "delta_e_ev": 0.003}
{"conformer": "3", "shape": "H19-N1-C2-C3 -24°; C4-C5-C6-N7 161°; C6-N7-C8-O9 86°; N7-C8-C10-C11 72°; C8-C10-C11-C12 88°", "delta_e_ev": 0.021}

## C=COC/C=C\c1ccc(C)cc1

{"conformer": "1", "shape": "C1-C2-O3-C4 1°; C2-O3-C4-C5 -180°; O3-C4-C5-C6 97°; C5-C6-C7-C8 144°", "delta_e_ev": 0.000}
{"conformer": "2", "shape": "C1-C2-O3-C4 1°; C2-O3-C4-C5 -180°; O3-C4-C5-C6 98°; C5-C6-C7-C8 144°", "delta_e_ev": 0.000}
{"conformer": "3", "shape": "C1-C2-O3-C4 0°; C2-O3-C4-C5 76°; O3-C4-C5-C6 90°; C5-C6-C7-C8 146°", "delta_e_ev": 0.046}
{"conformer": "4", "shape": "C1-C2-O3-C4 -171°; C2-O3-C4-C5 70°; O3-C4-C5-C6 -137°; C5-C6-C7-C8 143°", "delta_e_ev": 0.088}